## Calculated interaction energies (isolated molecules, molecules kept rigid in the shapes that they have in contact, zero with the same shapes far apart, machine-learned potential, ±0.004 eV)

### N (ammonia) and c1ccc2ccccc2c1 (naphthalene), N···C

distance (Å)  interaction energy (eV)
2.96          -0.057
3.16          -0.112
3.36          -0.124
3.56          -0.117
3.76          -0.103
4.06          -0.080
4.36          -0.061
4.86          -0.038
5.36          -0.024
6.36          -0.011
7.36          -0.006
9.36          -0.002

### F[C@@H]1O[C@@H]1Cl and CN(C)C (trimethylamine), C···N

distance (Å)  interaction energy (eV)
2.87          -0.115
3.07          -0.222
3.27          -0.246
3.47          -0.234
3.67          -0.207
3.97          -0.162
4.27          -0.124
4.77          -0.079
5.27          -0.052
6.27          -0.024
7.27          -0.013
9.27          -0.005

### OCCCF and CC#N (acetonitrile), H···N

distance (Å)  interaction energy (eV)
1.64          -0.111
1.84          -0.235
2.04          -0.262
2.24          -0.247
2.44          -0.217
2.74          -0.172
3.04          -0.134
3.54          -0.090
4.04          -0.063
5.04          -0.035
6.04          -0.022
8.04          -0.012

### N#C[C@@H]1O[C@@H]1[SiH3] and ClC(Cl)Cl (chloroform), Si···Cl

distance (Å)  interaction energy (eV)
3.31          -0.150
3.51          -0.219
3.71          -0.236
3.91          -0.225
4.11          -0.202
4.41          -0.163
4.71          -0.127
5.21          -0.082
5.71          -0.053
6.71          -0.025
7.71          -0.013
9.71          -0.005

### OC1C=C1 and c1cc[nH]c1 (pyrrole), C···N

distance (Å)  interaction energy (eV)
2.64          -0.198
2.84          -0.326
3.04          -0.356
3.24          -0.337
3.44          -0.299
3.74          -0.235
4.04          -0.179
4.54          -0.110
5.04          -0.068
6.04          -0.028
7.04          -0.013
9.04          -0.004

### CC#C/C=N/O and N#Cc1ccccc1 (benzonitrile), H···N

distance (Å)  interaction energy (eV)
1.57          -0.164
1.77          -0.335
1.97          -0.372
2.17          -0.350
2.37          -0.306
2.67          -0.236
2.97          -0.177
3.47          -0.109
3.97          -0.068
4.97          -0.029
5.97          -0.013
7.97          -0.004